Computed vibrations of COC(=O)c1cccnc1C(=O)OC, C9H9NO4 (gas phase, harmonic)

Harmonic vibrations (cm^-1): 18, 68, 85, 107, 122, 153, 164, 170, 195, 243, 282, 315, 346, 360, 392, 434, 508, 574, 653, 731, 746, 776, 802, 834, 846, 861, 983, 1000, 1007, 1014, 1079, 1108, 1160, 1174, 1184, 1187, 1222, 1229, 1257, 1282, 1324, 1345, 1468, 1477, 1487, 1496, 1497, 1497, 1506, 1508, 1619, 1633, 1785, 1806, 3066, 3068, 3151, 3152, 3182, 3183, 3184, 3209, 3225
Zero-point energy: 457.8 kJ/mol
Entropy at 298.15 K (vibrations below 60 cm^-1 counted as 60): 479.9 J/(mol K)
Rotational constants (GHz): 0.805, 0.688, 0.404